**Heats of reaction, calculated (gas phase, 298.15 K, ±4 kJ/mol)**

| reaction | type | heat of reaction (kJ/mol) | ΔG (kJ/mol) |
| --- | --- | --- | --- |
| C#CCOc1cc([N+](=O)[O-])ccc1[N+](=O)[O-] + water (O) -> C#CCOc1cccc([N+](=O)[O-])c1 + nitric acid (O[N+](=O)[O-]) | reverse of the nitration of the aromatic ring with nitric acid | 93.3 | 88.0 |
| C#CCOc1cc(Cl)cc([N+](=O)[O-])c1 + hydrogen chloride (Cl) -> C#CCOc1cccc([N+](=O)[O-])c1 + chlorine (ClCl) | reverse of the chlorination of the aromatic ring | 116.5 | 113.9 |